## Bond lengths and angles, computed (isolated molecules, atoms numbered as in the SMILES, hydrogens last)

### C=C/C=C(\Cl)C(=O)C#N

bond	length (Å)
C1=C2	1.340
C2-C3	1.443
C3=C4	1.348
C4-Cl5	1.714
C4-C6	1.473
C6=O7	1.206
C6-C8	1.479
C8#N9	1.157

angle	value (degrees)
C1-C2-C3	121.6
C2-C3-C4	125.8
C3-C4-Cl5	123.1
C3-C4-C6	122.2
Cl5-C4-C6	114.7
C4-C6-O7	125.1
C4-C6-C8	115.2
O7-C6-C8	119.7
C6-C8-N9	179.4

### C=C/C=C(\Cl)C(=O)C(C)=O

bond	length (Å)
C1=C2	1.340
C2-C3	1.445
C3=C4	1.348
C4-Cl5	1.724
C4-C6	1.478
C6=O7	1.213
C6-C8	1.540
C8-C9	1.499
C8=O10	1.209

angle	value (degrees)
C1-C2-C3	121.6
C2-C3-C4	125.6
C3-C4-Cl5	121.8
C3-C4-C6	124.0
Cl5-C4-C6	114.1
C4-C6-O7	122.6
C4-C6-C8	120.2
O7-C6-C8	117.2
C6-C8-C9	114.7
C6-C8-O10	121.3
C9-C8-O10	123.9

### C=C/C=C(\Cl)C(=O)C1CC1

bond	length (Å)
C1=C2	1.340
C2-C3	1.445
C3=C4	1.344
C4-Cl5	1.733
C4-C6	1.499
C6=O7	1.217
C6-C8	1.479
C8-C9	1.516
C9-C10	1.483
C10-C8	1.518

angle	value (degrees)
C1-C2-C3	121.9
C2-C3-C4	126.5
C3-C4-Cl5	121.3
C3-C4-C6	120.4
Cl5-C4-C6	118.3
C4-C6-O7	118.8
C4-C6-C8	119.7
O7-C6-C8	121.5
C6-C8-C9	115.7
C6-C8-C10	116.0
C9-C8-C10	58.5
C8-C9-C10	60.8
C9-C10-C8	60.7

### C=C/C=C(\Cl)C(=O)CC#N

bond	length (Å)
C1=C2	1.340
C2-C3	1.443
C3=C4	1.344
C4-Cl5	1.732
C4-C6	1.492
C6=O7	1.207
C6-C8	1.522
C8-C9	1.458
C9#N10	1.155

angle	value (degrees)
C1-C2-C3	121.7
C2-C3-C4	126.4
C3-C4-Cl5	121.9
C3-C4-C6	120.4
Cl5-C4-C6	117.7
C4-C6-O7	120.8
C4-C6-C8	117.2
O7-C6-C8	122.0
C6-C8-C9	111.9
C8-C9-N10	178.4

### C=C/C=C(/Cl)C(=O)CC(C)=O

bond	length (Å)
C1=C2	1.341
C2-C3	1.449
C3=C4	1.347
C4-Cl5	1.742
C4-C6	1.492
C6=O7	1.212
C6-C8	1.511
C8-C9	1.521
C9-C10	1.503
C9=O11	1.209

angle	value (degrees)
C1-C2-C3	120.5
C2-C3-C4	127.3
C3-C4-Cl5	117.8
C3-C4-C6	126.2
Cl5-C4-C6	116.0
C4-C6-O7	121.0
C4-C6-C8	118.1
O7-C6-C8	120.9
C6-C8-C9	111.7
C8-C9-C10	116.2
C8-C9-O11	120.9
C10-C9-O11	122.9

### C=C/C=C(/Cl)C(=O)CC=C

bond	length (Å)
C1=C2	1.341
C2-C3	1.449
C3=C4	1.348
C4-Cl5	1.741
C4-C6	1.495
C6=O7	1.213
C6-C8	1.514
C8-C9	1.494
C9=C10	1.331

angle	value (degrees)
C1-C2-C3	120.4
C2-C3-C4	127.6
C3-C4-Cl5	117.7
C3-C4-C6	126.1
Cl5-C4-C6	116.2
C4-C6-O7	120.3
C4-C6-C8	117.9
O7-C6-C8	121.8
C6-C8-C9	112.5
C8-C9-C10	123.3